**Bonds broken and formed (calculated, gas phase, 298.15 K, bond dissociation enthalpies in kcal/mol, ±0.5 kcal/mol)**

COC(=O)c1cc(C#N)[nH]n1 + [H][H] (hydrogen) -> N#Cc1ccn[nH]1 + COC=O (methyl formate)
Broken: C-C in COC(=O)c1cc(C#N)[nH]n1 110.7, H-H in [H][H] (hydrogen) 104.1
Formed: C-H in N#Cc1ccn[nH]1 118.4, C-H in COC=O (methyl formate) 99.4
ΔH = 214.8 - 217.8 = -3.0 kcal/mol

O=CC1([N+](=O)[O-])CC1 + N (ammonia) -> NC=O (formamide) + O=[N+]([O-])C1CC1 (nitrocyclopropane)
Broken: C-C in O=CC1([N+](=O)[O-])CC1 95.9, N-H in N (ammonia) 107.2
Formed: C-N in NC=O (formamide) 99.4, C-H in O=[N+]([O-])C1CC1 (nitrocyclopropane) 112.3
ΔH = 203.1 - 211.7 = -8.6 kcal/mol

NCc1ccc(C(=O)O)[nH]1 + F (hydrogen fluoride) -> O=C(O)c1ccc(CF)[nH]1 + N (ammonia)
Broken: C-N in NCc1ccc(C(=O)O)[nH]1 71.9, F-H in F (hydrogen fluoride) 136.3
Formed: C-F in O=C(O)c1ccc(CF)[nH]1 96.0, N-H in N (ammonia) 107.2
ΔH = 208.2 - 203.2 = 5.0 kcal/mol

NCc1ccc2cc(C(=O)O)oc2c1 + S (hydrogen sulfide) -> O=C(O)c1cc2ccc(S)cc2o1 + CN (methylamine)
Broken: C-C in NCc1ccc2cc(C(=O)O)oc2c1 95.9, S-H in S (hydrogen sulfide) 90.9
Formed: C-S in O=C(O)c1cc2ccc(S)cc2o1 87.8, C-H in CN (methylamine) 92.7
ΔH = 186.8 - 180.5 = 6.3 kcal/mol